**Tautomers (computed, gas phase, 298.15 K, machine-learned potential, ±0.016 eV)**

| tautomer A | tautomer B | ΔH (A to B) (eV) | ΔG (A to B) (eV) | B at equilibrium (%) |
| --- | --- | --- | --- | --- |
| C=NOC(=O)CSC | C=NOC(O)=CSC | 0.873 | 0.861 | <1 |